# Calculated bond strengths (gas phase, 298.15 K, ±0.5 kcal/mol)

## C=CC(CC)CO

| bond | radicals formed | bond dissociation enthalpy (kcal/mol) |
| --- | --- | --- |
| C-H | [CH]=CC(CC)CO + hydrogen atom ([H]) | 111.4 |
| C-H | C=[C]C(CC)CO + hydrogen atom ([H]) | 107.8 |
| O-H | C=CC(CC)C[O] + hydrogen atom ([H]) | 105.8 |
| C-H | [CH2]CC(C=C)CO + hydrogen atom ([H]) | 101.4 |
| C-C | vinyl radical ([CH]=C) + CC[CH]CO | 101.0 |
| C-H | C=CC([CH]C)CO + hydrogen atom ([H]) | 99.2 |
| C-O | [CH2]C(C=C)CC + hydroxyl radical ([OH]) | 95.7 |
| C-H | C=CC([CH]O)CC + hydrogen atom ([H]) | 94.8 |
| C-C | [CH2]C(C=C)CO + methyl radical ([CH3]) | 90.0 |
| C-H | C=C[C](CC)CO + hydrogen atom ([H]) | 85.6 |
| C-C | C=C[CH]CO + ethyl radical ([CH2]C) | 76.2 |
| C-C | C=C[CH]CC + [CH2]O | 73.1 |

## C=CCCC(C=C)CO

| bond | radicals formed | bond dissociation enthalpy (kcal/mol) |
| --- | --- | --- |
| C-H | [CH]=CC(CO)CCC=C + hydrogen atom ([H]) | 111.3 |
| C-H | [CH]=CCCC(C=C)CO + hydrogen atom ([H]) | 110.9 |
| C-H | C=[C]C(CO)CCC=C + hydrogen atom ([H]) | 107.9 |
| C-H | C=[C]CCC(C=C)CO + hydrogen atom ([H]) | 107.4 |
| O-H | C=CCCC(C=C)C[O] + hydrogen atom ([H]) | 105.3 |
| C-C | C=CCC[CH]CO + vinyl radical ([CH]=C) | 100.9 |
| C-C | vinyl radical ([CH]=C) + [CH2]CC(C=C)CO | 100.2 |
| C-H | C=CC[CH]C(C=C)CO + hydrogen atom ([H]) | 99.8 |
| C-O | [CH2]C(C=C)CCC=C + hydroxyl radical ([OH]) | 95.8 |
| C-H | C=CCCC([CH]O)C=C + hydrogen atom ([H]) | 94.9 |
| C-H | C=C[CH]CC(C=C)CO + hydrogen atom ([H]) | 85.3 |
| C-H | C=CCC[C](C=C)CO + hydrogen atom ([H]) | 84.7 |
| C-C | [CH2]CC=C + C=C[CH]CO | 76.9 |
| C-C | allyl radical ([CH2]C=C) + [CH2]C(C=C)CO | 75.2 |
| C-C | C=C[CH]CCC=C + [CH2]O | 73.1 |